# Bonds broken and formed (calculated, isolated molecules, 298.15 K, bond dissociation enthalpies in kcal/mol, ±0.5 kcal/mol)

O=CC(F)C=CS + hydrogen chloride, Cl → SC=CCl + O=CCF
Broken: C-C in O=CC(F)C=CS 92.1, Cl-H in hydrogen chloride, Cl 103.0
Formed: C-Cl in SC=CCl 96.2, C-H in O=CCF 89.6
ΔH = 195.1 - 185.8 = 9.3 kcal/mol